Computed conformers (isolated molecules, atoms numbered as in the SMILES, hydrogens last, machine-learned potential, ±0.1 kcal/mol)

C/N=C(\CS)COC

| conformer | shape | relative energy (kcal/mol) |
| --- | --- | --- |
| 1 | N2-C3-C4-S5 -91°; C3-C4-S5-H14 58°; N2-C3-C6-O7 -128°; C3-C6-O7-C8 69° | 0.00 |
| 2 | N2-C3-C4-S5 -95°; C3-C4-S5-H14 58°; N2-C3-C6-O7 -134°; C3-C6-O7-C8 -179° | 0.15 |
| 3 | N2-C3-C4-S5 -83°; C3-C4-S5-H14 -58°; N2-C3-C6-O7 136°; C3-C6-O7-C8 178° | 0.18 |
| 4 | N2-C3-C4-S5 -84°; C3-C4-S5-H14 -68°; N2-C3-C6-O7 120°; C3-C6-O7-C8 -76° | 0.30 |
| 5 | N2-C3-C4-S5 -89°; C3-C4-S5-H14 -66°; N2-C3-C6-O7 -137°; C3-C6-O7-C8 -179° | 0.97 |

19
C/N=C(\CS)COC conformer 1, 0.00 kcal/mol
C 0.774 -2.307 -0.422
N 0.572 -1.212 0.506
C 0.381 -0.027 0.082
C 0.292 0.420 -1.355
S 1.923 0.913 -1.994
C 0.260 1.078 1.105
O -0.903 1.860 0.918
C -2.078 1.138 1.226
H 0.005 -3.058 -0.244
H 1.732 -2.773 -0.189
H 0.767 -2.040 -1.481
H -0.153 -0.329 -2.003
H -0.312 1.324 -1.405
H 2.534 -0.254 -1.758
H 0.283 0.629 2.101
H 1.101 1.762 0.994
H -2.053 0.773 2.256
H -2.214 0.281 0.560
H -2.912 1.822 1.103

19
C/N=C(\CS)COC conformer 2, 0.15 kcal/mol
C -2.499 0.994 0.967
N -1.661 -0.082 0.475
C -0.450 0.135 0.150
C 0.292 1.442 0.242
S 0.248 2.338 -1.341
C 0.321 -1.015 -0.439
O 1.584 -1.093 0.188
C 2.352 -2.149 -0.343
H -2.718 0.810 2.019
H -3.447 0.954 0.433
H -2.085 1.999 0.866
H -0.078 2.075 1.041
H 1.345 1.239 0.420
H -1.085 2.400 -1.439
H -0.256 -1.931 -0.293
H 0.453 -0.847 -1.516
H 2.519 -2.010 -1.416
H 1.858 -3.112 -0.187
H 3.307 -2.147 0.173

19
C/N=C(\CS)COC conformer 3, 0.18 kcal/mol
C -2.037 -1.603 -1.402
N -0.634 -1.265 -1.211
C -0.316 -0.569 -0.195
C -1.256 -0.037 0.855
S -2.039 1.524 0.340
C 1.142 -0.260 0.006
O 1.276 1.098 0.376
C 2.623 1.429 0.630
H -2.660 -0.707 -1.434
H -2.404 -2.247 -0.599
H -2.144 -2.139 -2.340
H -0.733 0.124 1.794
H -2.079 -0.728 1.026
H -0.887 2.181 0.167
H 1.543 -0.898 0.806
H 1.681 -0.479 -0.918
H 3.239 1.281 -0.261
H 3.030 0.819 1.443
H 2.652 2.476 0.917

19
C/N=C(\CS)COC conformer 4, 0.30 kcal/mol
C 0.830 -0.763 2.313
N 0.044 0.206 1.561
C -0.498 -0.169 0.472
C -0.408 -1.547 -0.136
S 1.107 -1.797 -1.117
C -1.307 0.841 -0.302
O -0.789 1.041 -1.606
C 0.385 1.833 -1.584
H 1.550 -1.289 1.684
H 0.179 -1.500 2.787
H 1.369 -0.240 3.097
H -1.267 -1.741 -0.773
H -0.376 -2.311 0.638
H 0.770 -0.938 -2.084
H -2.326 0.477 -0.438
H -1.328 1.776 0.263
H 1.181 1.358 -1.005
H 0.177 2.816 -1.156
H 0.707 1.948 -2.615

CS(=O)(=O)c1cnnc(C(=O)Nc2cccc(B(O)O)c2)n1

| conformer | shape | relative energy (kcal/mol) |
| --- | --- | --- |
| 1 | C1-S2-C5-C6 -154°; N8-C9-C10-O11 177°; C9-C10-N12-C13 178°; C10-N12-C13-C14 -173°; C16-C17-B18-O19 9°; hydrogen bond N12-H···N8 2.12 Å | 0.00 |
| 2 | C1-S2-C5-C6 162°; N8-C9-C10-O11 -178°; C9-C10-N12-C13 -179°; C10-N12-C13-C14 -1°; C16-C17-B18-O19 1°; hydrogen bond N12-H···N8 2.13 Å | 0.82 |
| 3 | C1-S2-C5-C6 -171°; N8-C9-C10-O11 179°; C9-C10-N12-C13 179°; C10-N12-C13-C14 -179°; C16-C17-B18-O19 -179°; hydrogen bond N12-H···N8 2.12 Å | 1.62 |
| 4 | C1-S2-C5-C6 175°; N8-C9-C10-O11 -1°; C9-C10-N12-C13 179°; C10-N12-C13-C14 3°; C16-C17-B18-O19 4°; hydrogen bond N12-H···N22 2.13 Å | 2.44 |